**Calculated conformers of O[C@H](c1cc([C@H](Br)OC(F)(F)F)ncc1Cl)[C@@H]1CCCN1 (gas phase, atoms numbered as in the SMILES, hydrogens last, from a machine-learned potential, ±0.1 kcal/mol)**

conformer	shape	relative energy (kcal/mol)
1	H22-O1-C2-C3 164°; O1-C2-C3-C4 -18°; C4-C5-C6-Br7 88°; C5-C6-O8-C9 -149°; C6-O8-C9-F10 58°; hydrogen bond O1-H···N21 2.15 Å	0.00
2	H22-O1-C2-C3 164°; O1-C2-C3-C4 -17°; C4-C5-C6-Br7 -100°; C5-C6-O8-C9 -145°; C6-O8-C9-F10 62°; hydrogen bond O1-H···N21 2.12 Å	1.95
3	H22-O1-C2-C3 -67°; O1-C2-C3-C4 -36°; C4-C5-C6-Br7 89°; C5-C6-O8-C9 -145°; C6-O8-C9-F10 -180°	3.86
4	H22-O1-C2-C3 -67°; O1-C2-C3-C4 -37°; C4-C5-C6-Br7 91°; C5-C6-O8-C9 -145°; C6-O8-C9-F10 -179°	5.44
5	H22-O1-C2-C3 97°; O1-C2-C3-C4 -33°; C4-C5-C6-Br7 35°; C5-C6-O8-C9 43°; C6-O8-C9-F10 48°; hydrogen bond O1-H···N21 2.17 Å	5.97